# Bond lengths and angles of CP(C)C(=O)CCC(=O)C(F)F (computed, isolated molecules, atoms numbered as in the SMILES, hydrogens last)

bond	length (Å)
C1-P2	1.842
P2-C3	1.828
P2-C4	1.854
C4=O5	1.214
C4-C6	1.520
C6-C7	1.515
C7-C8	1.503
C8=O9	1.208
C8-C10	1.529
C10-F11	1.358
C10-F12	1.352
C1-H13	1.089
C1-H14	1.088
C1-H15	1.090
C3-H16	1.087
C3-H17	1.089
C3-H18	1.089
C6-H19	1.089
C6-H20	1.092
C7-H21	1.092
C7-H22	1.091
C10-H23	1.087

angle	value (degrees)
C1-P2-C3	101.0
C1-P2-C4	99.4
C3-P2-C4	98.0
P2-C4-O5	121.5
P2-C4-C6	117.5
O5-C4-C6	120.8
C4-C6-C7	111.5
C6-C7-C8	111.2
C7-C8-O9	124.4
C7-C8-C10	116.9
O9-C8-C10	118.7
C8-C10-F11	108.4
C8-C10-F12	110.1
F11-C10-F12	107.5